Conformers, calculated (gas phase, atoms numbered as in the SMILES, hydrogens last, machine-learned potential, ±0.004 eV):

COC[C@H]1CCC=C[C@@H]1CN:

| conformer | shape | relative energy (eV) |
| --- | --- | --- |
| 1 | C1-O2-C3-C4 179°; O2-C3-C4-C5 -65°; C8-C9-C10-N11 -68°; C9-C10-N11-H27 177° | 0.000 |
| 2 | C1-O2-C3-C4 178°; O2-C3-C4-C5 169°; C8-C9-C10-N11 169°; C9-C10-N11-H27 -54° | 0.031 |
| 3 | C1-O2-C3-C4 -178°; O2-C3-C4-C5 55°; C8-C9-C10-N11 55°; C9-C10-N11-H27 170° | 0.036 |
| 4 | C1-O2-C3-C4 179°; O2-C3-C4-C5 170°; C8-C9-C10-N11 -64°; C9-C10-N11-H27 179° | 0.037 |
| 5 | C1-O2-C3-C4 -179°; O2-C3-C4-C5 55°; C8-C9-C10-N11 56°; C9-C10-N11-H27 -63° | 0.042 |

COC[C@H]1CCC=C[C@@H]1N:

| conformer | shape | relative energy (eV) |
| --- | --- | --- |
| 1 | C1-O2-C3-C4 180°; O2-C3-C4-C5 177°; C8-C9-N10-H24 -56°; hydrogen bond N10-H···O2 2.16 Å | 0.000 |
| 2 | C1-O2-C3-C4 -177°; O2-C3-C4-C5 -57°; C8-C9-N10-H24 65° | 0.002 |
| 3 | C1-O2-C3-C4 179°; O2-C3-C4-C5 63°; C8-C9-N10-H24 62° | 0.008 |
| 4 | C1-O2-C3-C4 -180°; O2-C3-C4-C5 177°; C8-C9-N10-H24 -180°; hydrogen bond N10-H···O2 2.13 Å | 0.035 |
| 5 | C1-O2-C3-C4 -180°; O2-C3-C4-C5 56°; C8-C9-N10-H24 -62° | 0.048 |

COC[C@H]1CCC=C[C@@H]1NC(C)=O:

| conformer | shape | relative energy (eV) |
| --- | --- | --- |
| 1 | C1-O2-C3-C4 170°; O2-C3-C4-C5 160°; C8-C9-N10-C11 147°; C9-N10-C11-C12 167° | 0.000 |
| 2 | C1-O2-C3-C4 -162°; O2-C3-C4-C5 -56°; C8-C9-N10-C11 136°; C9-N10-C11-C12 -176° | 0.003 |
| 3 | C1-O2-C3-C4 -179°; O2-C3-C4-C5 65°; C8-C9-N10-C11 134°; C9-N10-C11-C12 -178° | 0.004 |
| 4 | C1-O2-C3-C4 179°; O2-C3-C4-C5 54°; C8-C9-N10-C11 156°; C9-N10-C11-C12 177° | 0.030 |
| 5 | C1-O2-C3-C4 82°; O2-C3-C4-C5 63°; C8-C9-N10-C11 133°; C9-N10-C11-C12 -178° | 0.069 |

COC[C@H]1CCC=C[C@H]1S(C)(=O)=O:

| conformer | shape | relative energy (eV) |
| --- | --- | --- |
| 1 | C1-O2-C3-C4 -166°; O2-C3-C4-C5 -47°; C8-C9-S10-C11 70° | 0.000 |
| 2 | C1-O2-C3-C4 165°; O2-C3-C4-C5 175°; C8-C9-S10-C11 -48° | 0.006 |
| 3 | C1-O2-C3-C4 165°; O2-C3-C4-C5 148°; C8-C9-S10-C11 -179° | 0.024 |
| 4 | C1-O2-C3-C4 -177°; O2-C3-C4-C5 68°; C8-C9-S10-C11 -47° | 0.026 |
| 5 | C1-O2-C3-C4 176°; O2-C3-C4-C5 51°; C8-C9-S10-C11 -71° | 0.045 |

COC[C@H]1CCC=C[C@H]1[SiH3]:

| conformer | shape | relative energy (eV) |
| --- | --- | --- |
| 1 | C1-O2-C3-C4 -171°; O2-C3-C4-C5 -56° | 0.000 |
| 2 | C1-O2-C3-C4 176°; O2-C3-C4-C5 -179° | 0.023 |
| 3 | C1-O2-C3-C4 170°; O2-C3-C4-C5 166° | 0.036 |
| 4 | C1-O2-C3-C4 -179°; O2-C3-C4-C5 66° | 0.053 |
| 5 | C1-O2-C3-C4 -71°; O2-C3-C4-C5 -175° | 0.087 |

COC[C@H]1CCC=C[C@@H]1[SiH3]:

| conformer | shape | relative energy (eV) |
| --- | --- | --- |
| 1 | C1-O2-C3-C4 178°; O2-C3-C4-C5 171° | 0.000 |
| 2 | C1-O2-C3-C4 -180°; O2-C3-C4-C5 55° | 0.002 |
| 3 | C1-O2-C3-C4 180°; O2-C3-C4-C5 -65° | 0.018 |
| 4 | C1-O2-C3-C4 180°; O2-C3-C4-C5 63° | 0.022 |
| 5 | C1-O2-C3-C4 70°; O2-C3-C4-C5 49° | 0.036 |